# Computed conformers (gas phase, atoms numbered as in the SMILES, hydrogens last, ±0.004 eV)

## C[Si](C)(C)[C@@H]1C[C@@H](Br)C[C@]1(F)NS(=O)(=O)c1ncncn1

conformer: shape | ΔE (eV)
- 1: C1-Si2-C5-C6 -173°; C9-C10-N12-S13 73°; C10-N12-S13-O14 -45°; N12-S13-C16-N17 43° | 0.000
- 2: C1-Si2-C5-C6 180°; C9-C10-N12-S13 64°; C10-N12-S13-O14 -45°; N12-S13-C16-N17 -133° | 0.002
- 3: C1-Si2-C5-C6 -47°; C9-C10-N12-S13 58°; C10-N12-S13-O14 -45°; N12-S13-C16-N17 -132° | 0.003
- 4: C1-Si2-C5-C6 -162°; C9-C10-N12-S13 162°; C10-N12-S13-O14 41°; N12-S13-C16-N17 -39° | 0.017

## O=C(Oc1cncc2c1C[C@@H]1NCN[C@@H]1CC2)c1cccnc1

- 1: O1-C2-O3-C4 1°; C2-O3-C4-C5 -88°; O1-C2-C18-C19 -3° | 0.000
- 2: O1-C2-O3-C4 1°; C2-O3-C4-C5 105°; O1-C2-C18-C19 -2° | 0.040
- 3: O1-C2-O3-C4 -2°; C2-O3-C4-C5 103°; O1-C2-C18-C19 174° | 0.042
- 4: O1-C2-O3-C4 -2°; C2-O3-C4-C5 98°; O1-C2-C18-C19 171° | 0.045
- 5: O1-C2-O3-C4 0°; C2-O3-C4-C5 103°; O1-C2-C18-C19 -1° | 0.094

## O=C(Oc1cncc2c1C[C@@H]1NCN[C@H]1CC2)c1cccnc1

- 1: O1-C2-O3-C4 0°; C2-O3-C4-C5 105°; O1-C2-C18-C19 2° | 0.000
- 2: O1-C2-O3-C4 -2°; C2-O3-C4-C5 -109°; O1-C2-C18-C19 -1° | 0.025
- 3: O1-C2-O3-C4 0°; C2-O3-C4-C5 -107°; O1-C2-C18-C19 -177° | 0.030
- 4: O1-C2-O3-C4 -1°; C2-O3-C4-C5 -109°; O1-C2-C18-C19 3°; hydrogen bond N12-H···O1 2.19 Å | 0.069

## CN(CBr)C(=O)CC(N)=O

- 1: C1-N2-C3-Br4 -81°; C1-N2-C5-O6 -11°; N2-C5-C7-C8 83°; C5-C7-C8-N9 70°; C7-C8-N9-H18 -13° | 0.000
- 2: C1-N2-C3-Br4 76°; C1-N2-C5-O6 7°; N2-C5-C7-C8 -170°; C5-C7-C8-N9 -20°; C7-C8-N9-H18 14°; hydrogen bond N9-H···O6 1.91 Å | 0.041
- 3: C1-N2-C3-Br4 73°; C1-N2-C5-O6 -176°; N2-C5-C7-C8 86°; C5-C7-C8-N9 64°; C7-C8-N9-H18 -12° | 0.043
- 4: C1-N2-C3-Br4 67°; C1-N2-C5-O6 1°; N2-C5-C7-C8 87°; C5-C7-C8-N9 55°; C7-C8-N9-H18 -9° | 0.057

19
CN(CBr)C(=O)CC(N)=O conformer 1, 0.000 eV
C -0.6390 1.8037 1.5541
N -0.0694 0.9507 0.5233
C 1.2283 1.2741 0.0697
Br 1.2286 2.7491 -1.2629
C -0.8784 0.0501 -0.1211
O -2.0049 -0.2070 0.2658
C -0.2872 -0.6880 -1.3072
C 0.5121 -1.8787 -0.7998
N -0.2501 -2.8694 -0.2754
O 1.7264 -1.9194 -0.8555
H -0.0296 1.7508 2.4544
H -1.6421 1.4564 1.7696
H -0.6728 2.8349 1.2015
H 1.8252 1.6587 0.8877
H 1.7272 0.4452 -0.4155
H 0.3587 -0.0696 -1.9217
H -1.1338 -1.0286 -1.8971
H -1.2194 -2.6967 -0.0736
H 0.2200 -3.6162 0.2036

19
CN(CBr)C(=O)CC(N)=O conformer 2, 0.041 eV
C 1.4700 -1.7081 1.1526
N 1.0941 -0.6009 0.2833
C 1.8376 -0.4524 -0.9052
Br 1.3331 -1.7723 -2.3064
C -0.1762 -0.0867 0.4289
O -0.8848 -0.4660 1.3464
C -0.5960 0.9539 -0.5876
C -1.8801 1.7491 -0.3701
N -2.7937 1.2422 0.4789
O -2.0402 2.7703 -1.0127
H 1.1022 -2.6553 0.7570
H 1.0452 -1.5450 2.1354
H 2.5546 -1.7420 1.2174
H 2.8873 -0.6466 -0.7246
H 1.6951 0.5082 -1.3767
H -0.7021 0.4578 -1.5565
H 0.1850 1.7015 -0.7113
H -2.5201 0.4945 1.0969
H -3.6111 1.7978 0.6543

19
CN(CBr)C(=O)CC(N)=O conformer 3, 0.043 eV
C 0.0582 1.4097 -1.1963
N 0.7301 0.7756 -0.0694
C 2.0386 1.2100 0.2443
Br 2.0483 3.0078 1.0710
C 0.0815 -0.0084 0.8498
O 0.6481 -0.4781 1.8224
C -1.3643 -0.3557 0.5629
C -1.4120 -1.5919 -0.3264
N -0.9003 -2.7035 0.2555
O -1.8682 -1.5653 -1.4526
H -0.4527 2.3243 -0.8933
H -0.6442 0.7219 -1.6567
H 0.8137 1.6686 -1.9341
H 2.4862 0.5540 0.9772
H 2.6408 1.3193 -0.6489
H -1.8187 -0.5771 1.5254
H -1.9152 0.4362 0.0694
H -0.3815 -2.6245 1.1131
H -0.7884 -3.5227 -0.3132

19
CN(CBr)C(=O)CC(N)=O conformer 4, 0.057 eV
C 2.1716 0.9189 -0.6957
N 1.1335 -0.0637 -0.4196
C 1.3024 -0.8519 0.7419
Br 1.1632 0.2155 2.4101
C -0.1044 0.1632 -0.9743
O -0.3173 1.1320 -1.6817
C -1.1997 -0.8431 -0.6934
C -1.9450 -0.5128 0.5948
N -2.4590 0.7391 0.6288
O -2.0672 -1.3222 1.4914
H 2.0772 1.2502 -1.7231
H 2.0805 1.7793 -0.0329
H 3.1395 0.4485 -0.5387
H 0.5415 -1.6125 0.8497
H 2.2996 -1.2733 0.7837
H -1.8903 -0.7683 -1.5306
H -0.8401 -1.8634 -0.6160
H -2.2187 1.4065 -0.0827
H -2.8673 1.0579 1.4881